# Enthalpies of homolysis (calculated, isolated molecules, 298.15 K, ±2 kJ/mol)

## CC(=O)CC(O)CC#N

bond: radicals formed | enthalpy of homolysis (kJ/mol)
C-C: methyl radical, [CH3] + N#CCC(O)C[C]=O | 364.2
C-C: acetyl radical, C[C]=O + [CH2]C(O)CC#N | 365.3
C-C: [CH2]C(C)=O + N#CC[CH]O | 357.0
C-O: CC(=O)C[CH]CC#N + hydroxyl radical, [OH] | 411.8
C-C: CC(=O)C[CH]O + [CH2]C#N | 337.7
C-C: [CH2]C(O)CC(C)=O + [C]#N | 512.6
C-H: [CH2]C(=O)CC(O)CC#N + hydrogen atom, [H] | 406.1
C-H: CC(=O)[CH]C(O)CC#N + hydrogen atom, [H] | 398.5
C-H: CC(=O)C[C](O)CC#N + hydrogen atom, [H] | 394.2
O-H: CC(=O)CC([O])CC#N + hydrogen atom, [H] | 456.2
C-H: CC(=O)CC(O)[CH]C#N + hydrogen atom, [H] | 394.7

## C1COCC2CCC2C1

C-H: [CH]1COCC2CCC2C1 + hydrogen atom, [H] | 410.7
C-H: [CH]1CCC2CCC2CO1 + hydrogen atom, [H] | 401.6
C-H: [CH]1OCCCC2CCC12 + hydrogen atom, [H] | 397.2
C-H: C1COC[C]2CCC2C1 + hydrogen atom, [H] | 409.1
C-H: [CH]1CC2CCCOCC12 + hydrogen atom, [H] | 415.3
C-H: [CH]1CC2COCCCC12 + hydrogen atom, [H] | 415.3
C-H: C1COCC2CC[C]2C1 + hydrogen atom, [H] | 404.6
C-H: [CH]1CCOCC2CCC12 + hydrogen atom, [H] | 407.3

## c1nc2cnncc2o1

C-H: [c]1nc2cnncc2o1 + hydrogen atom, [H] | 498.7
C-H: [c]1nncc2ocnc12 + hydrogen atom, [H] | 458.6
C-H: [c]1nncc2ncoc12 + hydrogen atom, [H] | 456.8